Isomers of C7H6F3NS, computed (isolated molecules, 298.15 K, ±0.9 kJ/mol)

| isomer | ΔH relative to the lowest isomer listed (kJ/mol) |
| --- | --- |
| C=C[C@H](S/C=C/C#N)C(F)(F)F | 0.5 |
| C=C[C@H](S/C=C\C#N)C(F)(F)F | 0.0 |